## Calculated effects of one substituent (gas phase, 298.15 K, ±0.02 eV)

### Bond dissociation enthalpy

| substituent | molecule | product | bond dissociation enthalpy (eV) |
| --- | --- | --- | --- |
| isopropyl | CC(C)CNC(=O)NCCN | CC(C)CNC(=O)N[CH]CN + [H] | 4.002 |
| hydroxymethyl | NCCNC(=O)NCCO | NC[CH]NC(=O)NCCO + [H] | 4.176 |
| nitro | NCCNC(=O)NC[N+](=O)[O-] | NC[CH]NC(=O)NC[N+](=O)[O-] + [H] | 4.112 |
| dimethylamino | CN(C)CNC(=O)NCCN | CN(C)CNC(=O)N[CH]CN + [H] | 4.004 |
| acetoxy | CC(=O)OCNC(=O)NCCN | CC(=O)OCNC(=O)N[CH]CN + [H] | 4.114 |
| fluoro | NCCNC(=O)NCF | NC[CH]NC(=O)NCF + [H] | 4.024 |
| chloro | NCCNC(=O)NCCl | NC[CH]NC(=O)NCCl + [H] | 4.024 |
| aminomethyl | NCCNC(=O)NCCN | NC[CH]NC(=O)NCCN + [H] | 4.001 |
| hydroxy | NCCNC(=O)NCO | NC[CH]NC(=O)NCO + [H] | 4.028 |
| vinyl | C=CCNC(=O)NCCN | C=CCNC(=O)N[CH]CN + [H] | 4.031 |
| methoxy | COCNC(=O)NCCN | COCNC(=O)N[CH]CN + [H] | 4.019 |
| trifluoromethyl | NCCNC(=O)NCC(F)(F)F | NC[CH]NC(=O)NCC(F)(F)F + [H] | 4.047 |
| mercapto | NCCNC(=O)NCS | NC[CH]NC(=O)NCS + [H] | 3.973 |
| methyl | CCNC(=O)NCCN | CCNC(=O)N[CH]CN + [H] | 4.006 |
| tert-butyl | CC(C)(C)CNC(=O)NCCN | CC(C)(C)CNC(=O)N[CH]CN + [H] | 4.010 |
| benzyl | NCCNC(=O)NCCc1ccccc1 | NC[CH]NC(=O)NCCc1ccccc1 + [H] | 3.993 |
| acetamido | CC(=O)NCNC(=O)NCCN | CC(=O)NCNC(=O)N[CH]CN + [H] | 4.016 |
| carbamoyl | NCCNC(=O)NCC(N)=O | NC[CH]NC(=O)NCC(N)=O + [H] | 4.054 |
| ethyl | CCCNC(=O)NCCN | CCCNC(=O)N[CH]CN + [H] | 4.024 |
| cyano | N#CCNC(=O)NCCN | N#CCNC(=O)N[CH]CN + [H] | 4.120 |

### Deprotonation enthalpy

| substituent | molecule | product | deprotonation enthalpy (eV) |
| --- | --- | --- | --- |
| cyano | CS(=O)(=O)CC#CCC#N | CS(=O)(=O)CC#C[CH-]C#N | 14.608 |
| methylsulfonyl | CS(=O)(=O)CC#CCS(C)(=O)=O | CS(=O)(=O)[CH-]C#CCS(C)(=O)=O | 14.759 |
| nitro | CS(=O)(=O)CC#CC[N+](=O)[O-] | CS(=O)(=O)CC#C[CH-][N+](=O)[O-] | 14.275 |
| carbamoyl | CS(=O)(=O)CC#CCC(N)=O | CS(=O)(=O)CC#C[CH-]C(N)=O | 14.983 |
| formyl | CS(=O)(=O)CC#CCC=O | CS(=O)(=O)CC#C[CH-]C=O | 14.567 |
| methoxycarbonyl | COC(=O)CC#CCS(C)(=O)=O | COC(=O)[CH-]C#CCS(C)(=O)=O | 14.831 |
| acetyl | CC(=O)CC#CCS(C)(=O)=O | CC(=O)[CH-]C#CCS(C)(=O)=O | 14.693 |
| carboxy | CS(=O)(=O)CC#CCC(=O)O | CS(=O)(=O)CC#C[CH-]C(=O)O | 14.718 |